## Tautomeric equilibria (calculated, isolated molecules, 298.15 K, ±0.6 kcal/mol)

| tautomer A | tautomer B | ΔH (A to B) (kcal/mol) | ΔG (A to B) (kcal/mol) |
| --- | --- | --- | --- |
| CN(CC(C)(C)C)C(=O)CC(N)=O | CN(CC(C)(C)C)C(=O)C=C(N)O | 7.2 | 7.7 |
| CN(CC(C)(C)C)C(=O)CC(N)=O | CN(CC(C)(C)C)C(O)=CC(N)=O | 6.9 | 7.4 |
| CN(CC(C)(C)C)C(=O)CC(N)=O | CN(CC(C)(C)C)C(=O)CC(=N)O | 11.6 | 12.1 |
| CN(CC(C)(C)C)C(=O)CC(N)=O | CN(CC(C)(C)C)C(O)=CC(=N)O | 21.2 | 21.8 |
| CC(=O)Nc1ccc2c(CO)c[nH]c2c1 | CC(O)=Nc1ccc2c(CO)c[nH]c2c1 | 10.9 | 11.4 |
| CC(=O)Nc1ccc2c(CO)c[nH]c2c1 | C=C(O)Nc1ccc2c(CO)c[nH]c2c1 | 25.1 | 25.6 |